## Electron affinities of radicals, computed (isolated molecules, 298.15 K, ±1.9 kJ/mol)

radical: anion, electron affinity (kJ/mol)
[O]Nc1cnccn1: [O-]Nc1cnccn1, 153.2
O[N]c1cnccn1: O[N-]c1cnccn1, 204.6
[O]Nc1cncnc1: [O-]Nc1cncnc1, 148.4
O[N]c1cncnc1: O[N-]c1cncnc1, 176.4
[O]Nc1cncnn1: [O-]Nc1cncnn1, 180.3
O[N]c1cncnn1: O[N-]c1cncnn1, 235.7
[O]Nc1cncs1: [O-]Nc1cncs1, 129.8
O[N]c1cncs1: O[N-]c1cncs1, 141.6
[O]Nc1cnnc2c1CCC1(C(F)F)CCCSC21: [O-]Nc1cnnc2c1CCC1(C(F)F)CCCSC21, 202.1
O[N]c1cnnc2c1CCC1(C(F)F)CCCSC21: O[N-]c1cnnc2c1CCC1(C(F)F)CCCSC21, 240.7
[O]Nc1cnon1: [O-]Nc1cnon1, 152.6
O[N]c1cnon1: O[N-]c1cnon1, 204.3